Conformers, computed (gas phase, atoms numbered as in the SMILES, hydrogens last, ±0.004 eV)

**FC(F)(F)/C=C/C=C/C=C/Oc1ccccc1**

conformer: shape | ΔE (eV)
- 1: F1-C2-C5-C6 1°; C5-C6-C7-C8 -180°; C7-C8-C9-C10 -180°; C9-C10-O11-C12 158°; C10-O11-C12-C13 150° | 0.000
- 2: F1-C2-C5-C6 -123°; C5-C6-C7-C8 179°; C7-C8-C9-C10 180°; C9-C10-O11-C12 1°; C10-O11-C12-C13 -97° | 0.014
- 3: F1-C2-C5-C6 -121°; C5-C6-C7-C8 180°; C7-C8-C9-C10 -31°; C9-C10-O11-C12 153°; C10-O11-C12-C13 151° | 0.128
- 4: F1-C2-C5-C6 -2°; C5-C6-C7-C8 28°; C7-C8-C9-C10 -179°; C9-C10-O11-C12 -155°; C10-O11-C12-C13 -150° | 0.134
- 5: F1-C2-C5-C6 121°; C5-C6-C7-C8 -179°; C7-C8-C9-C10 -30°; C9-C10-O11-C12 -4°; C10-O11-C12-C13 -81° | 0.157

**FC(F)(F)/C=C/C=C/C=C\Oc1ccccc1**

- 1: F1-C2-C5-C6 -118°; C5-C6-C7-C8 -179°; C7-C8-C9-C10 -177°; C9-C10-O11-C12 -157°; C10-O11-C12-C13 33° | 0.000
- 2: F1-C2-C5-C6 -4°; C5-C6-C7-C8 178°; C7-C8-C9-C10 176°; C9-C10-O11-C12 -45°; C10-O11-C12-C13 -34° | 0.124
- 3: F1-C2-C5-C6 2°; C5-C6-C7-C8 -25°; C7-C8-C9-C10 -179°; C9-C10-O11-C12 -154°; C10-O11-C12-C13 -152° | 0.132
- 4: F1-C2-C5-C6 -119°; C5-C6-C7-C8 27°; C7-C8-C9-C10 -177°; C9-C10-O11-C12 -156°; C10-O11-C12-C13 31° | 0.133
- 5: F1-C2-C5-C6 0°; C5-C6-C7-C8 -28°; C7-C8-C9-C10 179°; C9-C10-O11-C12 -156°; C10-O11-C12-C13 33° | 0.133

**FC(F)(F)/C=C/C=C\C=C/Oc1ccccc1**

- 1: F1-C2-C5-C6 0°; C5-C6-C7-C8 179°; C7-C8-C9-C10 179°; C9-C10-O11-C12 157°; C10-O11-C12-C13 148° | 0.000
- 2: F1-C2-C5-C6 120°; C5-C6-C7-C8 -173°; C7-C8-C9-C10 46°; C9-C10-O11-C12 -149°; C10-O11-C12-C13 -158° | 0.113
- 3: F1-C2-C5-C6 120°; C5-C6-C7-C8 -38°; C7-C8-C9-C10 171°; C9-C10-O11-C12 158°; C10-O11-C12-C13 -33° | 0.130

**FC(F)(F)/C=C/C=C\C=C\Oc1ccccc1**

- 1: F1-C2-C5-C6 120°; C5-C6-C7-C8 179°; C7-C8-C9-C10 -179°; C9-C10-O11-C12 158°; C10-O11-C12-C13 -31° | 0.000
- 2: F1-C2-C5-C6 3°; C5-C6-C7-C8 -179°; C7-C8-C9-C10 178°; C9-C10-O11-C12 0°; C10-O11-C12-C13 -95° | 0.002
- 3: F1-C2-C5-C6 2°; C5-C6-C7-C8 167°; C7-C8-C9-C10 -41°; C9-C10-O11-C12 -164°; C10-O11-C12-C13 -150° | 0.112
- 4: F1-C2-C5-C6 124°; C5-C6-C7-C8 -37°; C7-C8-C9-C10 175°; C9-C10-O11-C12 4°; C10-O11-C12-C13 -98° | 0.125
- 5: F1-C2-C5-C6 120°; C5-C6-C7-C8 -172°; C7-C8-C9-C10 40°; C9-C10-O11-C12 -153°; C10-O11-C12-C13 -152° | 0.128